# Calculated bond strengths (gas phase, 298.15 K, some bonds left out, from a machine-learned potential, ±0.5 kcal/mol)

## Oc1nccs1

bond	radicals formed	bond dissociation enthalpy (kcal/mol)
O-H	[O]c1nccs1 + [H]	80.2
C-O	[OH] + [c]1nccs1	113.1
C-H	Oc1n[c]cs1 + [H]	114.8
C-H	Oc1nc[c]s1 + [H]	118.8

## NC(=O)CCc1ccccc1

bond	radicals formed	bond dissociation enthalpy (kcal/mol)
C-C	[CH2]C(N)=O + [CH2]c1ccccc1	75.0
C-H	NC(=O)C[CH]c1ccccc1 + [H]	88.0
C-C	N[C]=O + [CH2]Cc1ccccc1	88.5
C-H	NC(=O)[CH]Cc1ccccc1 + [H]	94.6
C-N	[NH2] + O=[C]CCc1ccccc1	98.9
C-C	[CH2]CC(N)=O + [c]1ccccc1	103.5
N-H	[NH]C(=O)CCc1ccccc1 + [H]	112.3
C-H	NC(=O)CCc1c[c]ccc1 + [H]	112.5
C-H	NC(=O)CCc1cc[c]cc1 + [H]	112.8
C-H	NC(=O)CCc1[c]cccc1 + [H]	113.2

## C=CCOCO

bond	radicals formed	bond dissociation enthalpy (kcal/mol)
C-O	[CH2]C=C + [O]CO	69.6
C-H	C=C[CH]OCO + [H]	81.2
C-O	C=CC[O] + [CH2]O	89.7
C-H	C=CCO[CH]O + [H]	97.2
C-C	[CH]=C + [CH2]OCO	97.7
C-O	[CH2]OCC=C + [OH]	97.9
O-H	C=CCOC[O] + [H]	104.9
C-H	C=[C]COCO + [H]	109.3
C-H	[CH]=CCOCO + [H]	111.3

## C=CC(S)CC(C=C)CO

bond	radicals formed	bond dissociation enthalpy (kcal/mol)
C-S	C=C[CH]CC(C=C)CO + [SH]	59.3
C-C	C=C[CH]S + [CH2]C(C=C)CO	71.0
C-C	C=C[CH]CC(S)C=C + [CH2]O	71.9
C-C	[CH2]C(S)C=C + C=C[CH]CO	75.5
C-H	C=C[C](S)CC(C=C)CO + [H]	80.4
C-H	C=C[C](CO)CC(S)C=C + [H]	84.9
S-H	C=CC([S])CC(C=C)CO + [H]	87.2
C-C	[CH]=C + C=CC(CO)C[CH]S	93.6
C-O	[CH2]C(C=C)CC(S)C=C + [OH]	94.1
C-H	C=CC(S)CC([CH]O)C=C + [H]	94.7
C-H	C=CC(S)[CH]C(C=C)CO + [H]	98.9
C-C	C=CC(S)C[CH]CO + [CH]=C	100.3
O-H	C=CC(S)CC(C=C)C[O] + [H]	104.6
C-H	C=[C]C(CO)CC(S)C=C + [H]	106.9
C-H	C=[C]C(S)CC(C=C)CO + [H]	107.8
C-H	[CH]=CC(S)CC(C=C)CO + [H]	110.2
C-H	[CH]=CC(CO)CC(S)C=C + [H]	110.8

## O=CC1CC(C2CC2)C(=O)O1

bond	radicals formed	bond dissociation enthalpy (kcal/mol)
C-C	[CH]=O + O=C1O[CH]CC1C1CC1	79.6
C-H	O=C[C]1CC(C2CC2)C(=O)O1 + [H]	83.7
C-H	O=CC1C[C](C2CC2)C(=O)O1 + [H]	87.4
C-H	O=[C]C1CC(C2CC2)C(=O)O1 + [H]	90.4
C-C	O=CC1C[CH]C(=O)O1 + [CH]1CC1	93.4
C-H	O=CC1[CH]C(C2CC2)C(=O)O1 + [H]	98.9
C-H	O=CC1CC([C]2CC2)C(=O)O1 + [H]	105.9
C-H	O=CC1CC(C2[CH]C2)C(=O)O1 + [H]	109.0

## CC(C=O)C(N)=O

bond	radicals formed	bond dissociation enthalpy (kcal/mol)
C-C	C[CH]C=O + N[C]=O	76.4
C-C	C[CH]C(N)=O + [CH]=O	76.7
C-C	[CH3] + NC(=O)[CH]C=O	79.3
C-H	C[C](C=O)C(N)=O + [H]	84.7
C-H	CC([C]=O)C(N)=O + [H]	90.1
C-N	CC([C]=O)C=O + [NH2]	100.2
C-H	[CH2]C(C=O)C(N)=O + [H]	102.3
N-H	CC(C=O)C([NH])=O + [H]	113.8

## O=C(CC1CO1)CC(O)c1ccc([N+](=O)[O-])cc1

bond	radicals formed	bond dissociation enthalpy (kcal/mol)
C-C	[CH2]C(=O)CC1CO1 + O=[N+]([O-])c1ccc([CH]O)cc1	70.0
C-H	O=C(C[C](O)c1ccc([N+](=O)[O-])cc1)CC1CO1 + [H]	80.7
C-C	O=[C]CC(O)c1ccc([N+](=O)[O-])cc1 + [CH2]C1CO1	83.4
C-O	O=C(C[CH]c1ccc([N+](=O)[O-])cc1)CC1CO1 + [OH]	85.1
C-C	O=[C]CC1CO1 + [CH2]C(O)c1ccc([N+](=O)[O-])cc1	88.4
C-C	[CH2]C(=O)CC(O)c1ccc([N+](=O)[O-])cc1 + [CH]1CO1	90.3
C-H	O=C([CH]C1CO1)CC(O)c1ccc([N+](=O)[O-])cc1 + [H]	91.1
C-H	O=C([CH]C(O)c1ccc([N+](=O)[O-])cc1)CC1CO1 + [H]	94.6
C-C	O=C(C[CH]O)CC1CO1 + O=[N+]([O-])c1cc[c]cc1	100.5
C-H	O=C(C[C]1CO1)CC(O)c1ccc([N+](=O)[O-])cc1 + [H]	103.7
C-H	O=C(CC1[CH]O1)CC(O)c1ccc([N+](=O)[O-])cc1 + [H]	104.6
O-H	[O]C(CC(=O)CC1CO1)c1ccc([N+](=O)[O-])cc1 + [H]	108.9
C-H	O=C(CC1CO1)CC(O)c1[c]cc([N+](=O)[O-])cc1 + [H]	113.2
C-H	O=C(CC1CO1)CC(O)c1c[c]c([N+](=O)[O-])cc1 + [H]	115.3

## C[Si](C)(C)CC(=O)NO

bond	radicals formed	bond dissociation enthalpy (kcal/mol)
N-O	C[Si](C)(C)CC([NH])=O + [OH]	69.9
O-H	C[Si](C)(C)CC(=O)N[O] + [H]	77.1
C-N	C[Si](C)(C)C[C]=O + [NH]O	77.8
N-H	C[Si](C)(C)CC(=O)[N]O + [H]	84.0
C-Si	C[Si](C)C + [CH2]C(=O)NO	90.2
C-Si	[CH3] + C[Si](C)CC(=O)NO	93.0
C-H	C[Si](C)(C)[CH]C(=O)NO + [H]	95.6
C-H	[CH2][Si](C)(C)CC(=O)NO + [H]	101.3